## Tautomeric equilibria, computed (gas phase, 298.15 K, machine-learned potential, ±0.5 kcal/mol)

tautomer A,tautomer B,ΔH (A to B) (kcal/mol),ΔG (A to B) (kcal/mol)
N=C(O)CC1CCCCC1,NC(=O)CC1CCCCC1,-12.2,-12.7
NC(O)=CC1CCCCC1,NC(=O)CC1CCCCC1,-26.3,-26.9